## Heats of reaction (calculated, isolated molecules, 298.15 K, from a machine-learned potential, ±3 kJ/mol)

reaction	type	ΔH (kJ/mol)	ΔG (kJ/mol)
CC(=O)NN1CCC(C2CC2)CC1 + ClCl = CC(=O)NN1CCC(C2CC2)C(Cl)C1 + Cl	chlorination of a saturated carbon	-125	-122
CC(=O)NN1CCC(C2CC2)CC1 + O = CC(=O)O + NN1CCC(C2CC2)CC1	hydrolysis of the C(=O)-N bond	18	12
CC(=O)NN1CCC(C2CC2)CC1 + C = CC + O=CNN1CCC(C2CC2)CC1	exchange of groups with methane	43	41
CC(=O)NN1CCC(C2CC2)CC1 + [H][H] = CCCC1CCN(NC(C)=O)CC1	opening of the three-membered ring with hydrogen	-148	-116
CC(=O)NN1CCC(C2CC2)CC1 + [H][H] = CC(=O)NN1CCC(C(C)C)CC1	opening of the three-membered ring with hydrogen	-150	-117
CC(=O)NN1CCC(C2CC2)CC1 + ClCl = CC(=O)NN1CCC(C2CC2Cl)CC1 + Cl	chlorination of a saturated carbon	-118	-115
CC(=O)NN1CCC(CO)CC1 + ClCl = O=C(CCl)NN1CCC(CO)CC1 + Cl	chlorination of a saturated carbon	-115	-110
CC(=O)NN1CCC(CO)CC1 = C=C1CCN(NC(C)=O)CC1 + O	loss of water	22	-25
CC(=O)NN1CCC(CO)CC1 = CC(=O)NN1CCC(C=O)CC1 + [H][H]	loss of hydrogen from the alcohol	67	30
CC(=O)NN1CCC(CO)CC1 + O = CC(=O)O + NN1CCC(CO)CC1	hydrolysis of the C(=O)-N bond	9	3
CC(=O)NN1CCC(CO)CC1 + ClCl = CC(=O)NN1CCC(CO)C(Cl)C1 + Cl	chlorination of a saturated carbon	-131	-127
CC(=O)NN1CCC(CO)CC1 + C = CC + O=CNN1CCC(CO)CC1	exchange of groups with methane	28	25
CC(=O)NN1CCC(Cc2ccccc2)CC1 + ClCl = CC(=O)NN1CCC(Cc2ccc(Cl)cc2)CC1 + Cl	chlorination of the aromatic ring	-120	-117
CC(=O)NN1CCC(Cc2ccccc2)CC1 + O[N+](=O)[O-] = CC(=O)NN1CCC(Cc2cccc([N+](=O)[O-])c2)CC1 + O	nitration of the aromatic ring with nitric acid	-125	-118
CC(=O)NN1CCC(Cc2ccccc2)CC1 + ClCl = CC(=O)NN1CCC(Cl)(Cc2ccccc2)CC1 + Cl	chlorination of a saturated carbon	-136	-131
CC(=O)NN1CCC(Cc2ccccc2)CC1 + ClCl = O=C(CCl)NN1CCC(Cc2ccccc2)CC1 + Cl	chlorination of a saturated carbon	-101	-95
CC(=O)NN1CCC(Cc2ccccc2)CC1 + ClCl = CC(=O)NN1CCC(Cc2ccccc2Cl)CC1 + Cl	chlorination of the aromatic ring	-114	-110
CC(=O)NN1CCC(Cc2ccccc2)CC1 + C = CC(=O)NN1CCC(C)CC1 + Cc1ccccc1	exchange of groups with methane	14	-1
CC(=O)NN1CCC(Cc2ccccc2)CC1 + O[N+](=O)[O-] = CC(=O)NN1CCC(Cc2ccccc2[N+](=O)[O-])CC1 + O	nitration of the aromatic ring with nitric acid	-114	-106
CC(=O)NN1CCC(Cc2ccccc2)CC1 + O = CC(=O)O + NN1CCC(Cc2ccccc2)CC1	hydrolysis of the C(=O)-N bond	17	10